Geometry, calculated (gas phase, Å, at the energy minimum):

45
C14H21N7OS2
C 1.173 -1.585 0.040
C 0.973 -0.281 2.399
S -2.877 -1.146 -2.857
H 3.122 -0.470 2.602
H -1.123 2.103 3.760
N 0.797 -2.820 -0.652
C -0.832 1.110 3.415
H 1.175 0.749 -2.415
H 2.559 1.758 3.411
N 1.518 -0.618 -0.983
H 1.436 -2.912 -1.436
C 1.558 1.661 3.830
C -2.944 1.240 -4.377
C -1.208 0.870 -2.861
S -0.168 -1.050 1.186
N -0.651 -0.015 -1.952
H 1.527 2.214 1.142
H 2.258 -2.572 1.601
C 2.383 -1.694 0.968
H 2.609 0.420 1.165
H 0.217 3.092 1.923
H -2.102 -0.743 -0.613
N -2.351 2.419 -4.692
H 1.733 -4.439 0.124
H -1.577 0.773 2.693
H 0.118 -4.597 -0.106
H -4.531 1.648 -5.828
C -2.410 0.409 -3.425
C 0.560 1.152 2.788
N -1.243 2.782 -4.127
H -1.102 -1.991 -1.403
H 1.608 0.985 4.686
H -0.855 0.432 4.271
N 0.842 -3.963 0.198
C -4.168 0.889 -5.122
H 3.288 -1.792 0.366
C -1.604 -1.037 -1.533
O -4.721 -0.177 -4.958
C 0.729 0.012 -1.755
H 0.903 -0.895 3.301
H 1.251 2.642 4.194
H -0.148 1.756 0.825
N -0.642 2.008 -3.194
C 2.379 -0.431 1.806
C 0.542 2.104 1.594

Structure: CC(C)(C)[C@@H]1CC[C@@](/N=C\N2CSc3c(C=O)nnnc32)(NN)S1